Calculated bond dissociation enthalpies (gas phase, 298.15 K, ±3 kJ/mol)

NCN1CCC(C(N)=O)CC1=O

| bond | radicals formed | bond dissociation enthalpy (kJ/mol) |
| --- | --- | --- |
| C-N | [NH2] + [CH2]N1CCC(C(N)=O)CC1=O | 346 |
| C-N | [CH2]N + NC(=O)C1CC[N]C(=O)C1 | 373 |
| C-C | NCN1CC[CH]CC1=O + N[C]=O | 361 |
| C-N | NCN1CCC([C]=O)CC1=O + [NH2] | 418 |
| N-H | [NH]CN1CCC(C(N)=O)CC1=O + [H] | 427 |
| C-H | N[CH]N1CCC(C(N)=O)CC1=O + [H] | 395 |
| C-H | NCN1[CH]CC(C(N)=O)CC1=O + [H] | 379 |
| C-H | NCN1C[CH]C(C(N)=O)CC1=O + [H] | 420 |
| C-H | NCN1CC[C](C(N)=O)CC1=O + [H] | 388 |
| N-H | [NH]C(=O)C1CCN(CN)C(=O)C1 + [H] | 473 |
| C-H | NCN1CCC(C(N)=O)[CH]C1=O + [H] | 393 |

Nc1ccc2cc(C(=O)OC(=O)NC3CCCC3)nc(N)c2c1

| bond | radicals formed | bond dissociation enthalpy (kJ/mol) |
| --- | --- | --- |
| C-N | [NH2] + Nc1nc(C(=O)OC(=O)NC2CCCC2)cc2cc[c]cc12 | 440 |
| C-C | Nc1ccc2c[c]nc(N)c2c1 + O=[C]OC(=O)NC1CCCC1 | 425 |
| C-O | Nc1ccc2cc([C]=O)nc(N)c2c1 + [O]C(=O)NC1CCCC1 | 390 |
| C-O | Nc1ccc2cc(C([O])=O)nc(N)c2c1 + O=[C]NC1CCCC1 | 383 |
| C-N | Nc1ccc2cc(C(=O)O[C]=O)nc(N)c2c1 + [NH]C1CCCC1 | 426 |
| C-N | [NH]C(=O)OC(=O)c1cc2ccc(N)cc2c(N)n1 + [CH]1CCCC1 | 399 |
| C-N | Nc1ccc2cc(C(=O)OC(=O)NC3CCCC3)n[c]c2c1 + [NH2] | 436 |
| N-H | [NH]c1ccc2cc(C(=O)OC(=O)NC3CCCC3)nc(N)c2c1 + [H] | 376 |
| C-H | Nc1[c]cc2cc(C(=O)OC(=O)NC3CCCC3)nc(N)c2c1 + [H] | 473 |
| C-H | Nc1c[c]c2cc(C(=O)OC(=O)NC3CCCC3)nc(N)c2c1 + [H] | 476 |
| C-H | Nc1ccc2[c]c(C(=O)OC(=O)NC3CCCC3)nc(N)c2c1 + [H] | 482 |
| N-H | Nc1ccc2cc(C(=O)OC(=O)[N]C3CCCC3)nc(N)c2c1 + [H] | 460 |
| C-H | Nc1ccc2cc(C(=O)OC(=O)N[C]3CCCC3)nc(N)c2c1 + [H] | 385 |
| C-H | Nc1ccc2cc(C(=O)OC(=O)NC3[CH]CCC3)nc(N)c2c1 + [H] | 406 |
| C-H | Nc1ccc2cc(C(=O)OC(=O)NC3C[CH]CC3)nc(N)c2c1 + [H] | 403 |
| N-H | [NH]c1nc(C(=O)OC(=O)NC2CCCC2)cc2ccc(N)cc12 + [H] | 385 |
| C-H | Nc1[c]c2c(N)nc(C(=O)OC(=O)NC3CCCC3)cc2cc1 + [H] | 472 |

N#Cc1ccc(C2CN2Oc2ccccc2)cc1

| bond | radicals formed | bond dissociation enthalpy (kJ/mol) |
| --- | --- | --- |
| C-C | [C]#N + [c]1ccc(C2CN2Oc2ccccc2)cc1 | 561 |
| C-C | N#Cc1cc[c]cc1 + [CH]1CN1Oc1ccccc1 | 468 |
| N-O | N#Cc1ccc(C2C[N]2)cc1 + [O]c1ccccc1 | 145 |
| C-O | N#Cc1ccc(C2CN2[O])cc1 + [c]1ccccc1 | 357 |
| C-H | N#Cc1[c]cc(C2CN2Oc2ccccc2)cc1 + [H] | 479 |
| C-H | N#Cc1c[c]c(C2CN2Oc2ccccc2)cc1 + [H] | 477 |
| C-H | N#Cc1ccc([C]2CN2Oc2ccccc2)cc1 + [H] | 407 |
| C-H | N#Cc1ccc(C2[CH]N2Oc2ccccc2)cc1 + [H] | 442 |
| C-H | N#Cc1ccc(C2CN2Oc2[c]cccc2)cc1 + [H] | 479 |
| C-H | N#Cc1ccc(C2CN2Oc2c[c]ccc2)cc1 + [H] | 472 |
| C-H | N#Cc1ccc(C2CN2Oc2cc[c]cc2)cc1 + [H] | 476 |

COC1CC(OC)C(=O)O1

| bond | radicals formed | bond dissociation enthalpy (kJ/mol) |
| --- | --- | --- |
| C-O | [CH3] + COC1CC([O])OC1=O | 357 |
| C-O | C[O] + COC1C[CH]OC1=O | 387 |
| C-O | COC1C[CH]C(=O)O1 + C[O] | 332 |
| C-O | COC1CC([O])C(=O)O1 + [CH3] | 359 |
| C-H | [CH2]OC1CC(OC)C(=O)O1 + [H] | 411 |
| C-H | CO[C]1CC(OC)C(=O)O1 + [H] | 412 |
| C-H | COC1[CH]C(OC)C(=O)O1 + [H] | 432 |
| C-H | CO[C]1CC(OC)OC1=O + [H] | 361 |
| C-H | [CH2]OC1CC(OC)OC1=O + [H] | 410 |